# Calculated bond lengths and angles (isolated molecules, atoms numbered as in the SMILES, hydrogens last)

## C=CO[C@@H](F)/C=C/c1ccc(C#N)cc1

bond     length (Å)
C1=C2    1.330
C2-O3    1.370
O3-C4    1.385
C4-F5    1.386
C4-C6    1.486
C6=C7    1.335
C7-C8    1.466
C8:C9    1.400
C9:C10   1.383
C10:C11  1.398
C11-C12  1.434
C12#N13  1.158
C11:C14  1.394
C14:C15  1.387
C15:C8   1.397

angle        value (degrees)
C1-C2-O3     127.3
C2-O3-C4     116.9
O3-C4-F5     109.2
O3-C4-C6     108.4
F5-C4-C6     108.9
C4-C6-C7     121.8
C6-C7-C8     126.1
C7-C8-C9     122.6
C7-C8-C15    118.8
C9-C8-C15    118.6
C8-C9-C10    120.8
C9-C10-C11   119.9
C10-C11-C12  120.0
C10-C11-C14  120.0

## C=CO[C@@H](F)/C=C\c1ccc(C#N)cc1

bond     length (Å)
C1=C2    1.330
C2-O3    1.371
O3-C4    1.389
C4-F5    1.382
C4-C6    1.491
C6=C7    1.337
C7-C8    1.471
C8:C9    1.399
C9:C10   1.385
C10:C11  1.397
C11-C12  1.434
C12#N13  1.158
C11:C14  1.395
C14:C15  1.387
C15:C8   1.399

angle        value (degrees)
C1-C2-O3     127.4
C2-O3-C4     116.6
O3-C4-F5     109.3
O3-C4-C6     109.2
F5-C4-C6     107.9
C4-C6-C7     125.3
C6-C7-C8     126.8
C7-C8-C9     118.9
C7-C8-C15    122.3
C9-C8-C15    118.8
C8-C9-C10    121.0
C9-C10-C11   119.6
C10-C11-C12  119.9
C10-C11-C14  120.1

## C=CO[C@@H](F)/C=C\c1ccc(N)cc1

bond     length (Å)
C1=C2    1.330
C2-O3    1.367
O3-C4    1.386
C4-F5    1.394
C4-C6    1.486
C6=C7    1.339
C7-C8    1.467
C8:C9    1.399
C9:C10   1.387
C10:C11  1.396
C11-N12  1.393
C11:C13  1.397
C13:C14  1.385
C14:C8   1.399

angle        value (degrees)
C1-C2-O3     127.5
C2-O3-C4     116.8
O3-C4-F5     108.8
O3-C4-C6     107.7
F5-C4-C6     110.3
C4-C6-C7     124.9
C6-C7-C8     127.9
C7-C8-C9     123.3
C7-C8-C14    119.0
C9-C8-C14    117.6
C8-C9-C10    121.1
C9-C10-C11   120.8
C10-C11-N12  120.7
C10-C11-C13  118.6